## Electron affinities of radicals, calculated (isolated molecules, 298.15 K, ±0.018 eV)

radical: anion | electron affinity (eV)
- [S]CCCCBr: [S-]CCCCBr | 2.292
- [S]CCCCS: [S-]CCCCS | 2.373